Reaction enthalpies from bond strengths (calculated, isolated molecules, 298.15 K, bond dissociation enthalpies in kJ/mol, machine-learned potential, ±2 kJ/mol)

C#CC(O)CC(F)F + hydrogen fluoride (F) → fluorine (FF) + C#CC(O)CCF; broken F-C in C#CC(O)CC(F)F 508, F-H in hydrogen fluoride (F) 570; formed F-F in fluorine (FF) 160, C-H in C#CC(O)CCF 418; ΔH 1078 - 578 = 500 kJ/mol